Reaction thermochemistry (calculated, gas phase, 298.15 K, machine-learned potential, ±3 kJ/mol)

| reaction | heat of reaction (kJ/mol) |
| --- | --- |
| BrCc1ccccc1 + ClCl -> Clc1ccccc1CBr + Cl | -122.4 |
| BrCc1ccccc1 + O[N+](=O)[O-] -> O=[N+]([O-])c1ccc(CBr)cc1 + O | -125.3 |
| BrCc1ccccc1 + C -> CBr + Cc1ccccc1 | 14.6 |
| BrCc1ccccc1 + Cl -> ClCc1ccccc1 + Br | 11.6 |
| CP(C)c1nsc2ncncc12 + O[N+](=O)[O-] -> CP(C)c1nsc2nc([N+](=O)[O-])ncc12 + O | -100.0 |
| CP(C)c1nsc2ncncc12 + ClCl -> CP(CCl)c1nsc2ncncc12 + Cl | -111.2 |
| CP(C)c1nsc2ncncc12 + ClCl -> CP(C)c1nsc2ncnc(Cl)c12 + Cl | -127.2 |
| CP(C)c1nsc2ncncc12 + O[N+](=O)[O-] -> CP(C)c1nsc2ncnc([N+](=O)[O-])c12 + O | -99.9 |
| CN(C)c1cccc(C(=O)NCC(N)=O)c1 + O -> CN(C)c1cccc(C(=O)O)c1 + NCC(N)=O | 24.1 |
| CN(C)c1cccc(C(=O)NCC(N)=O)c1 + ClCl -> CN(C)c1cccc(C(=O)NC(Cl)C(N)=O)c1 + Cl | -118.7 |
| CN(C)c1cccc(C(=O)NCC(N)=O)c1 + O -> CN(C)c1cccc(C(=O)NCC(=O)O)c1 + N | 10.9 |
| CN(C)c1cccc(C(=O)NCC(N)=O)c1 + C -> CC(N)=O + CNC(=O)c1cccc(N(C)C)c1 | 25.7 |